Enthalpies of isomers, computed (gas phase, 298.15 K, machine-learned potential, ±0.2 kcal/mol):

**C8H14O**

| isomer | ΔH relative to the lowest isomer listed (kcal/mol) |
| --- | --- |
| OCC[C@H]1C[C@@H]1C1CC1 | 0.0 |
| OCC[C@H]1C[C@H]1C1CC1 | 0.8 |

**C9H18N2O**

| isomer | ΔH relative to the lowest isomer listed (kcal/mol) |
| --- | --- |
| CC[C@H]1C[C@H](C(N)=O)CCCN1 | 0.0 |
| CC[C@H]1C[C@@H](C(N)=O)CCCN1 | 0.9 |

**C13H18ClFN2S**

| isomer | ΔH relative to the lowest isomer listed (kcal/mol) |
| --- | --- |
| CC(C)c1cnc([C@H](F)[C@H]2CCCCS2)c(Cl)n1 | 0.0 |
| CC(C)c1cnc([C@H](F)[C@@H]2CCCCS2)c(Cl)n1 | 2.3 |